# Conformers, computed (isolated molecules, atoms numbered as in the SMILES, hydrogens last, ±0.1 kcal/mol)

## CS(=O)(=O)[C@]1(C#N)CC[C@@H]2SC[C@H](C(=O)O)[C@H]21

{"conformer": "1", "shape": "C1-S2-C5-C6 58°; C12-C13-C14-O15 -54°; C13-C14-O16-H29 175°", "delta_e_kcal_per_mol": 0.00}
{"conformer": "2", "shape": "C1-S2-C5-C6 -34°; C12-C13-C14-O15 132°; C13-C14-O16-H29 -175°", "delta_e_kcal_per_mol": 0.25}
{"conformer": "3", "shape": "C1-S2-C5-C6 -53°; C12-C13-C14-O15 -86°; C13-C14-O16-H29 -176°", "delta_e_kcal_per_mol": 0.42}
{"conformer": "4", "shape": "C1-S2-C5-C6 58°; C12-C13-C14-O15 106°; C13-C14-O16-H29 -177°", "delta_e_kcal_per_mol": 0.43}
{"conformer": "5", "shape": "C1-S2-C5-C6 -170°; C12-C13-C14-O15 -72°; C13-C14-O16-H29 178°", "delta_e_kcal_per_mol": 0.87}

## CS(=O)(=O)[C@]1(C#N)CC[C@@H]2SC[C@H](C(=O)O)[C@@H]21

{"conformer": "1", "shape": "C1-S2-C5-C6 -37°; C12-C13-C14-O15 -158°; C13-C14-O16-H29 177°", "delta_e_kcal_per_mol": 0.00}
{"conformer": "2", "shape": "C1-S2-C5-C6 54°; C12-C13-C14-O15 -87°; C13-C14-O16-H29 -178°", "delta_e_kcal_per_mol": 1.83}
{"conformer": "3", "shape": "C1-S2-C5-C6 55°; C12-C13-C14-O15 4°; C13-C14-O16-H29 177°", "delta_e_kcal_per_mol": 2.51}
{"conformer": "4", "shape": "C1-S2-C5-C6 -54°; C12-C13-C14-O15 -89°; C13-C14-O16-H29 -178°", "delta_e_kcal_per_mol": 3.12}
{"conformer": "5", "shape": "C1-S2-C5-C6 49°; C12-C13-C14-O15 26°; C13-C14-O16-H29 -179°", "delta_e_kcal_per_mol": 3.26}

## CS(=O)(=O)C1(C#N)CCCCCC1

{"conformer": "1", "shape": "C1-S2-C5-C6 55°", "delta_e_kcal_per_mol": 0.00}
{"conformer": "2", "shape": "C1-S2-C5-C6 48°", "delta_e_kcal_per_mol": 0.12}
{"conformer": "3", "shape": "C1-S2-C5-C6 49°", "delta_e_kcal_per_mol": 0.91}
{"conformer": "4", "shape": "C1-S2-C5-C6 50°", "delta_e_kcal_per_mol": 2.75}
{"conformer": "5", "shape": "C1-S2-C5-C6 -52°", "delta_e_kcal_per_mol": 2.87}

## CS(=O)(=O)[C@@]1(C(=O)O)C[C@H](C(=O)Nc2ccno2)C1

{"conformer": "1", "shape": "C1-S2-C5-C6 63°; S2-C5-C6-O7 -76°; C5-C6-O8-H23 -178°; C9-C10-C11-O12 -60°; C10-C11-N13-C14 -178°", "delta_e_kcal_per_mol": 0.00}
{"conformer": "2", "shape": "C1-S2-C5-C6 65°; S2-C5-C6-O7 -76°; C5-C6-O8-H23 -179°; C9-C10-C11-O12 -70°; C10-C11-N13-C14 -175°", "delta_e_kcal_per_mol": 0.50}
{"conformer": "3", "shape": "C1-S2-C5-C6 56°; S2-C5-C6-O7 -12°; C5-C6-O8-H23 2°; C9-C10-C11-O12 -43°; C10-C11-N13-C14 178°; hydrogen bond O8-H···O12 1.76 Å", "delta_e_kcal_per_mol": 0.79}
{"conformer": "4", "shape": "C1-S2-C5-C6 -70°; S2-C5-C6-O7 -112°; C5-C6-O8-H23 179°; C9-C10-C11-O12 -36°; C10-C11-N13-C14 178°", "delta_e_kcal_per_mol": 1.04}
{"conformer": "5", "shape": "C1-S2-C5-C6 65°; S2-C5-C6-O7 -73°; C5-C6-O8-H23 -179°; C9-C10-C11-O12 -96°; C10-C11-N13-C14 3°", "delta_e_kcal_per_mol": 2.33}

## CS(=O)(=O)[C@@]1(C(=O)O)C[C@@H](C(=O)Nc2ccno2)C1

{"conformer": "1", "shape": "C1-S2-C5-C6 64°; S2-C5-C6-O7 -77°; C5-C6-O8-H23 -177°; C9-C10-C11-O12 -129°; C10-C11-N13-C14 179°; hydrogen bond N13-H···O4 1.95 Å", "delta_e_kcal_per_mol": 0.00}
{"conformer": "2", "shape": "C1-S2-C5-C6 62°; S2-C5-C6-O7 -136°; C5-C6-O8-H23 -10°; C9-C10-C11-O12 -126°; C10-C11-N13-C14 -180°; hydrogen bond O8-H···O3 1.86 Å; hydrogen bond N13-H···O4 1.99 Å", "delta_e_kcal_per_mol": 0.25}
{"conformer": "3", "shape": "C1-S2-C5-C6 -70°; S2-C5-C6-O7 -121°; C5-C6-O8-H23 179°; C9-C10-C11-O12 -123°; C10-C11-N13-C14 -180°; hydrogen bond N13-H···O3 1.94 Å", "delta_e_kcal_per_mol": 0.70}
{"conformer": "4", "shape": "C1-S2-C5-C6 62°; S2-C5-C6-O7 -141°; C5-C6-O8-H23 -9°; C9-C10-C11-O12 39°; C10-C11-N13-C14 -179°; hydrogen bond O8-H···O3 1.80 Å", "delta_e_kcal_per_mol": 1.35}
{"conformer": "5", "shape": "C1-S2-C5-C6 -64°; S2-C5-C6-O7 142°; C5-C6-O8-H23 9°; C9-C10-C11-O12 28°; C10-C11-N13-C14 -177°; hydrogen bond O8-H···O4 1.79 Å", "delta_e_kcal_per_mol": 1.43}

## CS(=O)(=O)[C@]1(C(=O)O)CCC[C@H]1CS[C@@H]1CCc2occc21

{"conformer": "1", "shape": "C1-S2-C5-C6 59°; S2-C5-C6-O7 -148°; C5-C6-O8-H26 -1°; C11-C12-C13-S14 -61°; C12-C13-S14-C15 -83°; hydrogen bond O8-H···O4 1.80 Å", "delta_e_kcal_per_mol": 0.00}
{"conformer": "2", "shape": "C1-S2-C5-C6 51°; S2-C5-C6-O7 -130°; C5-C6-O8-H26 -8°; C11-C12-C13-S14 -65°; C12-C13-S14-C15 -69°; hydrogen bond O8-H···O4 1.91 Å", "delta_e_kcal_per_mol": 0.56}
{"conformer": "3", "shape": "C1-S2-C5-C6 55°; S2-C5-C6-O7 -139°; C5-C6-O8-H26 0°; C11-C12-C13-S14 -161°; C12-C13-S14-C15 83°; hydrogen bond O8-H···O4 1.90 Å", "delta_e_kcal_per_mol": 1.08}
{"conformer": "4", "shape": "C1-S2-C5-C6 67°; S2-C5-C6-O7 -145°; C5-C6-O8-H26 -8°; C11-C12-C13-S14 -69°; C12-C13-S14-C15 -69°; hydrogen bond O8-H···O4 1.78 Å", "delta_e_kcal_per_mol": 1.94}
{"conformer": "5", "shape": "C1-S2-C5-C6 -55°; S2-C5-C6-O7 66°; C5-C6-O8-H26 178°; C11-C12-C13-S14 -58°; C12-C13-S14-C15 -64°", "delta_e_kcal_per_mol": 3.40}